Deprotonation enthalpies (calculated, isolated molecules, 298.15 K, ±0.5 kcal/mol)

**CSC1CCCCC1S(C)(=O)=O**

ion formed: atom, deprotonation enthalpy (kcal/mol)
- CSC1CCCC[C-]1S(C)(=O)=O: C, 361.4
- [CH2-]S(=O)(=O)C1CCCCC1SC: C, 362.8

**NCCNS(=O)(=O)c1cccc([N+](=O)[O-])c1**

- NCC[N-]S(=O)(=O)c1cccc([N+](=O)[O-])c1: N, 333.2

**C=CC1CC1CCO**

- C=CC1CC1CC[O-]: O, 375.1

**NCCCOC=O**

- [NH-]CCCOC=O: N, 385.5

**CC(=O)NCCc1cccc(C#N)c1**

- CC(=O)[N-]CCc1cccc(C#N)c1: N, 350.1
- [CH2-]C(=O)NCCc1cccc(C#N)c1: C, 366.5

**COC(=O)Cc1ccncc1**

- COC(=O)[CH-]c1ccncc1: C, 343.6

**CC(C)CC(=O)OCOc1ccccc1**

- CC(C)[CH-]C(=O)OCOc1ccccc1: C, 360.9

**O=CCNC(=O)OC[N+](=O)[O-]**

- O=CC[N-]C(=O)OC[N+](=O)[O-]: N, 339.3
- O=C[CH-]NC(=O)OC[N+](=O)[O-]: C, 343.9
- O=CCNC(=O)O[CH-][N+](=O)[O-]: C, 349.5